# Calculated heats of reaction (gas phase, 298.15 K, ±4 kJ/mol)

reaction: type; ΔH (kJ/mol)
O=C(O)NC(=O)c1nncc(OC(F)(F)F)n1 + water (O) -> NC(=O)O + O=C(O)c1nncc(OC(F)(F)F)n1: hydrolysis of the C(=O)-N bond; 6
O=C(O)NC(=O)c1nncc(OC(F)(F)F)n1 + chlorine (ClCl) -> O=C(O)NC(=O)c1nnc(Cl)c(OC(F)(F)F)n1 + hydrogen chloride (Cl): chlorination of the aromatic ring; -102
O=C(O)NC(=O)c1nncc(OC(F)(F)F)n1 + nitric acid (O[N+](=O)[O-]) -> O=C(O)NC(=O)c1nnc([N+](=O)[O-])c(OC(F)(F)F)n1 + water (O): nitration of the aromatic ring with nitric acid; -67
O=C(O)NC(=O)c1nncc(OC(F)(F)F)n1 + methanol (CO) -> COC(=O)NC(=O)c1nncc(OC(F)(F)F)n1 + water (O): esterification with methanol; -1